Conformers, calculated (gas phase, atoms numbered as in the SMILES, hydrogens last, machine-learned potential, ±0.1 kcal/mol):

COC(=O)[C@@H](CP(C)C)OC(C)=O:

conformer: shape | relative energy (kcal/mol)
- 1: C1-O2-C3-O4 -1°; O2-C3-C5-C6 80°; C3-C5-C6-P7 -179°; C5-C6-P7-C8 -90°; C3-C5-O10-C11 67° | 0.00
- 2: C1-O2-C3-O4 -1°; O2-C3-C5-C6 -115°; C3-C5-C6-P7 60°; C5-C6-P7-C8 88°; C3-C5-O10-C11 73° | 0.76
- 3: C1-O2-C3-O4 -1°; O2-C3-C5-C6 79°; C3-C5-C6-P7 -172°; C5-C6-P7-C8 77°; C3-C5-O10-C11 68° | 0.78
- 4: C1-O2-C3-O4 -1°; O2-C3-C5-C6 71°; C3-C5-C6-P7 62°; C5-C6-P7-C8 -81°; C3-C5-O10-C11 69° | 1.30
- 5: C1-O2-C3-O4 3°; O2-C3-C5-C6 -102°; C3-C5-C6-P7 -172°; C5-C6-P7-C8 173°; C3-C5-O10-C11 68° | 1.34

CN(C)N1C[C@@H](C#N)CC1=O:

- 1: C1-N2-N4-C5 128° | 0.00
- 2: C1-N2-N4-C5 -124° | 0.49
- 3: C1-N2-N4-C5 65° | 2.76
- 4: C1-N2-N4-C5 61° | 3.36

CCCN(C)C(=O)CB(O)O:

- 1: C1-C2-C3-N4 -177°; C2-C3-N4-C5 87°; C3-N4-C6-O7 -175°; N4-C6-C8-B9 162°; C6-C8-B9-O10 12°; hydrogen bond O10-H···O7 1.78 Å | 0.00
- 2: C1-C2-C3-N4 -60°; C2-C3-N4-C5 -67°; C3-N4-C6-O7 5°; N4-C6-C8-B9 171°; C6-C8-B9-O10 7°; hydrogen bond O10-H···O7 1.78 Å | 3.49
- 3: C1-C2-C3-N4 -60°; C2-C3-N4-C5 101°; C3-N4-C6-O7 4°; N4-C6-C8-B9 169°; C6-C8-B9-O10 8°; hydrogen bond O10-H···O7 1.79 Å | 3.94
- 4: C1-C2-C3-N4 -60°; C2-C3-N4-C5 94°; C3-N4-C6-O7 -176°; N4-C6-C8-B9 150°; C6-C8-B9-O10 -163°; hydrogen bond O11-H···O7 1.81 Å | 4.15
- 5: C1-C2-C3-N4 62°; C2-C3-N4-C5 75°; C3-N4-C6-O7 1°; N4-C6-C8-B9 -92°; C6-C8-B9-O10 -146° | 8.96

CS(=O)(=O)C(=O)CCC(=O)Cc1ccccc1:

- 1: C1-S2-C5-O6 -3°; S2-C5-C7-C8 45°; C5-C7-C8-C9 57°; C7-C8-C9-O10 -6°; C8-C9-C11-C12 34° | 0.00
- 2: C1-S2-C5-O6 -39°; S2-C5-C7-C8 -138°; C5-C7-C8-C9 58°; C7-C8-C9-O10 -14°; C8-C9-C11-C12 -75° | 0.14
- 3: C1-S2-C5-O6 -2°; S2-C5-C7-C8 42°; C5-C7-C8-C9 55°; C7-C8-C9-O10 10°; C8-C9-C11-C12 177° | 0.29
- 4: C1-S2-C5-O6 43°; S2-C5-C7-C8 139°; C5-C7-C8-C9 -57°; C7-C8-C9-O10 10°; C8-C9-C11-C12 -55° | 0.48
- 5: C1-S2-C5-O6 15°; S2-C5-C7-C8 -176°; C5-C7-C8-C9 -66°; C7-C8-C9-O10 142°; C8-C9-C11-C12 93° | 0.68

N#C[C@@H](Br)c1nnc(OC(F)(F)F)o1:

- 1: C2-C3-C5-N6 128°; N7-C8-O9-C10 -1°; C8-O9-C10-F11 -180° | 0.00
- 2: C2-C3-C5-N6 -14°; N7-C8-O9-C10 -4°; C8-O9-C10-F11 -179° | 1.23
- 3: C2-C3-C5-N6 129°; N7-C8-O9-C10 135°; C8-O9-C10-F11 -164° | 1.48
- 4: C2-C3-C5-N6 -14°; N7-C8-O9-C10 131°; C8-O9-C10-F11 77° | 2.82